## Conformers (calculated, isolated molecules, atoms numbered as in the SMILES, hydrogens last, machine-learned potential, ±0.1 kcal/mol)

### O=CCC(=O)O/N=C\Br

conformer: shape | relative energy (kcal/mol)
1: O1-C2-C3-C4 145°; C2-C3-C4-O5 43°; C3-C4-O6-N7 -178°; C4-O6-N7-C8 -178° | 0.00
2: O1-C2-C3-C4 -140°; C2-C3-C4-O5 -9°; C3-C4-O6-N7 179°; C4-O6-N7-C8 -180° | 0.16
3: O1-C2-C3-C4 2°; C2-C3-C4-O5 97°; C3-C4-O6-N7 178°; C4-O6-N7-C8 -178° | 0.55
4: O1-C2-C3-C4 -2°; C2-C3-C4-O5 107°; C3-C4-O6-N7 -1°; C4-O6-N7-C8 174° | 0.62

### O=CCC(=O)O/N=C/[C@H]1CO1

1: O1-C2-C3-C4 -4°; C2-C3-C4-O5 108°; C3-C4-O6-N7 1°; C4-O6-N7-C8 174°; N7-C8-C9-C10 151° | 0.00
2: O1-C2-C3-C4 -136°; C2-C3-C4-O5 3°; C3-C4-O6-N7 2°; C4-O6-N7-C8 -178°; N7-C8-C9-C10 151° | 0.29
3: O1-C2-C3-C4 161°; C2-C3-C4-O5 119°; C3-C4-O6-N7 2°; C4-O6-N7-C8 -178°; N7-C8-C9-C10 150° | 0.60

### O=CCC(=O)O/N=C/CCO

1: O1-C2-C3-C4 -140°; C2-C3-C4-O5 -48°; C3-C4-O6-N7 176°; C4-O6-N7-C8 162°; N7-C8-C9-C10 -2°; hydrogen bond O11-H···N7 2.22 Å | 0.00
2: O1-C2-C3-C4 -116°; C2-C3-C4-O5 -99°; C3-C4-O6-N7 1°; C4-O6-N7-C8 -174°; N7-C8-C9-C10 -4°; hydrogen bond O11-H···O1 2.02 Å | 0.19
3: O1-C2-C3-C4 -141°; C2-C3-C4-O5 -4°; C3-C4-O6-N7 -177°; C4-O6-N7-C8 -169°; N7-C8-C9-C10 3°; hydrogen bond O11-H···N7 2.21 Å | 0.31
4: O1-C2-C3-C4 -5°; C2-C3-C4-O5 -109°; C3-C4-O6-N7 -5°; C4-O6-N7-C8 -176°; N7-C8-C9-C10 -10° | 0.71
5: O1-C2-C3-C4 135°; C2-C3-C4-O5 -3°; C3-C4-O6-N7 -2°; C4-O6-N7-C8 179°; N7-C8-C9-C10 -4°; hydrogen bond O11-H···N7 2.24 Å | 1.75

### O=CCC(=O)O/N=C\CCO

1: O1-C2-C3-C4 7°; C2-C3-C4-O5 -110°; C3-C4-O6-N7 2°; C4-O6-N7-C8 -168°; N7-C8-C9-C10 151° | 0.00
2: O1-C2-C3-C4 -6°; C2-C3-C4-O5 109°; C3-C4-O6-N7 -2°; C4-O6-N7-C8 171°; N7-C8-C9-C10 83° | 0.02
3: O1-C2-C3-C4 -131°; C2-C3-C4-O5 2°; C3-C4-O6-N7 2°; C4-O6-N7-C8 -177°; N7-C8-C9-C10 -84° | 0.22
4: O1-C2-C3-C4 135°; C2-C3-C4-O5 -3°; C3-C4-O6-N7 -1°; C4-O6-N7-C8 179°; N7-C8-C9-C10 177° | 0.50
5: O1-C2-C3-C4 -165°; C2-C3-C4-O5 -120°; C3-C4-O6-N7 -1°; C4-O6-N7-C8 179°; N7-C8-C9-C10 -84° | 0.77

### O=CCC(=O)O/N=C\c1ccc([N+](=O)[O-])cc1

1: O1-C2-C3-C4 -4°; C2-C3-C4-O5 108°; C3-C4-O6-N7 -1°; C4-O6-N7-C8 173°; N7-C8-C9-C10 -6° | 0.00
2: O1-C2-C3-C4 7°; C2-C3-C4-O5 105°; C3-C4-O6-N7 -173°; C4-O6-N7-C8 -160°; N7-C8-C9-C10 36° | 0.39
3: O1-C2-C3-C4 -132°; C2-C3-C4-O5 2°; C3-C4-O6-N7 2°; C4-O6-N7-C8 -177°; N7-C8-C9-C10 -3° | 0.44

### CC(C)(C)CC(=O)OO

1: C1-C2-C5-C6 -67°; C2-C5-C6-O7 72°; C5-C6-O8-O9 178°; C6-O8-O9-H21 1°; hydrogen bond O9-H···O7 1.83 Å | 0.00
2: C1-C2-C5-C6 62°; C2-C5-C6-O7 -1°; C5-C6-O8-O9 0°; C6-O8-O9-H21 137° | 7.24